Conformers (computed, gas phase, atoms numbered as in the SMILES, hydrogens last, ±0.004 eV)

**CO[C@]1(S(C)(=O)=O)CC[C@@H](C(=O)O)C[C@@H](CO)N1**

conformer: shape | relative energy (eV)
1: C1-O2-C3-S4 -77°; O2-C3-S4-C5 -35°; C9-C10-C11-O12 110°; C10-C11-O13-H30 178°; C14-C15-C16-O17 72° | 0.000
2: C1-O2-C3-S4 -63°; O2-C3-S4-C5 -166°; C9-C10-C11-O12 17°; C10-C11-O13-H30 -178°; C14-C15-C16-O17 176°; hydrogen bond N18-H···O17 2.29 Å | 0.006
3: C1-O2-C3-S4 76°; O2-C3-S4-C5 46°; C9-C10-C11-O12 -128°; C10-C11-O13-H30 179°; C14-C15-C16-O17 180°; hydrogen bond O17-H···N18 2.20 Å; hydrogen bond N18-H···O6 2.29 Å | 0.050
4: C1-O2-C3-S4 80°; O2-C3-S4-C5 44°; C9-C10-C11-O12 -117°; C10-C11-O13-H30 -179°; C14-C15-C16-O17 -60°; hydrogen bond N18-H···O7 2.27 Å | 0.068
5: C1-O2-C3-S4 68°; O2-C3-S4-C5 51°; C9-C10-C11-O12 114°; C10-C11-O13-H30 178°; C14-C15-C16-O17 67° | 0.120

**O=Cc1ccc(/C=N/O)nn1**

1: O1-C2-C3-C4 0°; C5-C6-C7-N8 0°; C7-N8-O9-H16 180° | 0.000
2: O1-C2-C3-C4 0°; C5-C6-C7-N8 -180°; C7-N8-O9-H16 180° | 0.207
3: O1-C2-C3-C4 179°; C5-C6-C7-N8 0°; C7-N8-O9-H16 -180° | 0.245

16
O=Cc1ccc(/C=N/O)nn1 conformer 1, 0.000 eV
O -2.381 3.252 -1.165
C -2.454 2.057 -1.321
C -1.441 1.110 -0.783
C -0.332 1.559 -0.059
C 0.541 0.603 0.391
C 0.239 -0.732 0.081
C 1.086 -1.851 0.497
N 2.144 -1.615 1.171
O 2.810 -2.796 1.468
N -0.840 -1.100 -0.616
N -1.684 -0.169 -1.049
H -3.275 1.577 -1.874
H -0.201 2.616 0.118
H 1.429 0.837 0.958
H 0.786 -2.855 0.216
H 3.574 -2.494 1.966

16
O=Cc1ccc(/C=N/O)nn1 conformer 2, 0.207 eV
O -0.211 -2.684 -3.265
C -0.441 -2.690 -2.079
C -0.236 -1.499 -1.214
C 0.236 -0.294 -1.729
C 0.386 0.736 -0.833
C 0.055 0.488 0.505
C 0.208 1.571 1.482
N -0.076 1.398 2.715
O 0.152 2.571 3.424
N -0.397 -0.697 0.938
N -0.540 -1.686 0.072
H -0.821 -3.576 -1.550
H 0.461 -0.209 -2.782
H 0.745 1.710 -1.134
H 0.570 2.534 1.130
H -0.092 2.326 4.319

16
O=Cc1ccc(/C=N/O)nn1 conformer 3, 0.245 eV
O 1.783 -1.179 -3.778
C 0.928 -0.476 -3.310
C 0.617 -0.358 -1.854
C -0.390 0.515 -1.439
C -0.645 0.599 -0.092
C 0.133 -0.207 0.744
C -0.023 -0.228 2.199
N -0.900 0.523 2.743
O -0.899 0.364 4.121
N 1.088 -1.030 0.287
N 1.331 -1.106 -1.011
H 0.290 0.159 -3.954
H -0.941 1.099 -2.164
H -1.402 1.245 0.327
H 0.617 -0.889 2.774
H -1.587 0.968 4.408

**CP(C)CC(=O)/C=C/O**

1: C1-P2-C4-C5 172°; P2-C4-C5-O6 -104°; C4-C5-C7-C8 179°; C7-C8-O9-H20 -1° | 0.000
2: C1-P2-C4-C5 -43°; P2-C4-C5-O6 -82°; C4-C5-C7-C8 -179°; C7-C8-O9-H20 0° | 0.001
3: C1-P2-C4-C5 66°; P2-C4-C5-O6 -100°; C4-C5-C7-C8 -3°; C7-C8-O9-H20 0° | 0.004
4: C1-P2-C4-C5 -47°; P2-C4-C5-O6 -80°; C4-C5-C7-C8 3°; C7-C8-O9-H20 0° | 0.011
5: C1-P2-C4-C5 70°; P2-C4-C5-O6 -103°; C4-C5-C7-C8 180°; C7-C8-O9-H20 179° | 0.036

**C#C/C(=C/C=C)C(=O)CF**

1: C3-C4-C5-C6 179°; C2-C3-C7-O8 179°; C3-C7-C9-F10 -180° | 0.000
2: C3-C4-C5-C6 -180°; C2-C3-C7-O8 149°; C3-C7-C9-F10 -44° | 0.053
3: C3-C4-C5-C6 -43°; C2-C3-C7-O8 -53°; C3-C7-C9-F10 -6° | 0.254
4: C3-C4-C5-C6 -45°; C2-C3-C7-O8 119°; C3-C7-C9-F10 -31° | 0.289

17
C#C/C(=C/C=C)C(=O)CF conformer 1, 0.000 eV
C 1.669 -2.300 1.085
C 1.006 -1.383 0.661
C 0.214 -0.312 0.139
C 0.275 0.903 0.744
C -0.429 2.114 0.388
C -0.256 3.231 1.112
C -0.635 -0.612 -1.055
O -1.358 0.197 -1.587
C -0.535 -2.032 -1.582
F -1.340 -2.188 -2.675
H 2.255 -3.100 1.464
H 0.934 0.979 1.602
H -1.090 2.097 -0.463
H 0.406 3.247 1.968
H -0.773 4.146 0.864
H 0.497 -2.252 -1.859
H -0.839 -2.737 -0.806

17
C#C/C(=C/C=C)C(=O)CF conformer 2, 0.053 eV
C 1.065 0.458 2.879
C 0.642 0.237 1.770
C 0.182 -0.062 0.452
C -1.136 -0.290 0.224
C -1.769 -0.579 -1.043
C -3.093 -0.778 -1.120
C 1.210 -0.116 -0.630
O 1.112 -0.833 -1.602
C 2.446 0.749 -0.462
F 2.104 2.010 -0.019
H 1.426 0.668 3.855
H -1.797 -0.223 1.081
H -1.153 -0.641 -1.927
H -3.575 -0.991 -2.062
H -3.718 -0.738 -0.237
H 3.116 0.295 0.269
H 2.940 0.832 -1.427

17
C#C/C(=C/C=C)C(=O)CF conformer 3, 0.254 eV
C -1.441 2.616 1.909
C -0.902 1.796 1.206
C -0.286 0.795 0.398
C 0.178 1.065 -0.837
C 0.906 0.123 -1.684
C 1.871 -0.689 -1.239
C -0.185 -0.566 1.031
O 0.323 -0.732 2.115
C -0.802 -1.769 0.336
F -1.524 -1.431 -0.785
H -1.908 3.345 2.523
H 0.019 2.064 -1.226
H 0.661 0.132 -2.738
H 2.190 -0.672 -0.205
H 2.381 -1.364 -1.909
H -1.468 -2.247 1.052
H -0.013 -2.465 0.054

17
C#C/C(=C/C=C)C(=O)CF conformer 4, 0.289 eV
C -1.379 2.371 -1.754
C -0.949 1.607 -0.923
C -0.371 0.712 0.025
C -1.048 0.281 1.106
C -0.580 -0.725 2.058
C -0.002 -1.875 1.701
C 1.060 0.335 -0.253
O 1.959 0.575 0.515
C 1.361 -0.292 -1.601
F 0.282 -1.022 -2.057
H -1.783 3.038 -2.475
H -2.036 0.696 1.272
H -0.774 -0.527 3.105
H 0.144 -2.131 0.659
H 0.316 -2.593 2.442
H 2.222 -0.948 -1.496
H 1.578 0.496 -2.323

**C#C/C(=C\C=C)C(=O)CF**

1: C3-C4-C5-C6 -180°; C2-C3-C7-O8 -180°; C3-C7-C9-F10 -180° | 0.000
2: C3-C4-C5-C6 180°; C2-C3-C7-O8 161°; C3-C7-C9-F10 -49° | 0.064
3: C3-C4-C5-C6 -180°; C2-C3-C7-O8 10°; C3-C7-C9-F10 43° | 0.089
4: C3-C4-C5-C6 -11°; C2-C3-C7-O8 179°; C3-C7-C9-F10 -179° | 0.164
5: C3-C4-C5-C6 14°; C2-C3-C7-O8 162°; C3-C7-C9-F10 -53° | 0.226

17
C#C/C(=C\C=C)C(=O)CF conformer 1, 0.000 eV
C -1.614 -0.636 1.946
C -0.920 -0.416 0.982
C -0.121 -0.181 -0.177
C 0.900 0.707 -0.194
C 1.313 1.517 0.926
C 2.335 2.381 0.835
C -0.420 -0.945 -1.430
O 0.222 -0.799 -2.442
C -1.580 -1.915 -1.352
F -1.754 -2.554 -2.546
H -2.215 -0.826 2.801
H 1.440 0.805 -1.128
H 0.769 1.407 1.855
H 2.884 2.497 -0.089
H 2.640 2.983 1.678
H -2.492 -1.373 -1.095
H -1.389 -2.652 -0.571

17
C#C/C(=C\C=C)C(=O)CF conformer 2, 0.064 eV
C 2.477 0.104 0.843
C 1.382 0.053 0.335
C 0.104 -0.045 -0.288
C -1.032 -0.287 0.406
C -1.104 -0.446 1.839
C -2.262 -0.685 2.471
C 0.004 0.092 -1.773
O -0.960 -0.304 -2.391
C 1.166 0.732 -2.508
F 1.528 1.914 -1.892
H 3.438 0.162 1.290
H -1.950 -0.363 -0.166
H -0.181 -0.366 2.397
H -3.191 -0.768 1.922
H -2.303 -0.801 3.544
H 2.027 0.062 -2.501
H 0.856 0.944 -3.528

17
C#C/C(=C\C=C)C(=O)CF conformer 3, 0.089 eV
C -1.594 -0.515 -2.661
C -1.139 -0.422 -1.547
C -0.611 -0.308 -0.226
C 0.582 0.290 0.021
C 1.435 0.858 -0.996
C 2.610 1.431 -0.695
C -1.410 -0.942 0.854
O -2.348 -1.670 0.606
C -1.022 -0.752 2.313
F -0.675 0.554 2.611
H -2.000 -0.602 -3.638
H 0.931 0.356 1.042
H 1.093 0.809 -2.021
H 2.958 1.486 0.327
H 3.242 1.854 -1.462
H -1.879 -1.033 2.918
H -0.173 -1.395 2.554

17
C#C/C(=C\C=C)C(=O)CF conformer 4, 0.164 eV
C 2.005 0.591 0.989
C 0.958 0.330 0.445
C -0.269 0.101 -0.241
C -1.104 -0.943 -0.025
C -0.983 -2.055 0.902
C 0.092 -2.404 1.624
C -0.686 1.108 -1.276
O -1.701 0.992 -1.919
C 0.242 2.290 -1.467
F -0.251 3.135 -2.420
H 2.923 0.801 1.480
H -1.999 -0.923 -0.635
H -1.873 -2.667 0.987
H 1.021 -1.858 1.580
H 0.047 -3.267 2.272
H 1.229 1.938 -1.772
H 0.347 2.830 -0.524

**C=C[C@H](S)C[C@@H](C=C)C(C)=O**

1: C1-C2-C3-S4 123°; C2-C3-S4-H16 -68°; C2-C3-C5-C6 180°; C3-C5-C6-C7 155°; C5-C6-C7-C8 -126° | 0.000
2: C1-C2-C3-S4 -118°; C2-C3-S4-H16 65°; C2-C3-C5-C6 -177°; C3-C5-C6-C7 155°; C5-C6-C7-C8 -125° | 0.020
3: C1-C2-C3-S4 111°; C2-C3-S4-H16 -55°; C2-C3-C5-C6 -66°; C3-C5-C6-C7 178°; C5-C6-C7-C8 -124° | 0.021
4: C1-C2-C3-S4 -116°; C2-C3-S4-H16 170°; C2-C3-C5-C6 179°; C3-C5-C6-C7 56°; C5-C6-C7-C8 -127° | 0.035
5: C1-C2-C3-S4 -124°; C2-C3-S4-H16 54°; C2-C3-C5-C6 -68°; C3-C5-C6-C7 173°; C5-C6-C7-C8 -126° | 0.036